Conformers (calculated, gas phase, atoms numbered as in the SMILES, hydrogens last, ±0.4 kJ/mol)

**CC(=O)N(C(=O)NC1(C(C)=O)CCCC1)c1cnoc1**

conformer: shape, relative energy (kJ/mol)
- 1: C1-C2-N4-C5 -176°; C2-N4-C5-O6 176°; N4-C5-N7-C8 -177°; C5-N7-C8-C9 -61°; N7-C8-C9-C10 -29°; hydrogen bond N7-H···O3 1.82 Å, 0.00
- 2: C1-C2-N4-C5 176°; C2-N4-C5-O6 -174°; N4-C5-N7-C8 -173°; C5-N7-C8-C9 -62°; N7-C8-C9-C10 -28°; hydrogen bond N7-H···O3 1.82 Å, 0.47
- 3: C1-C2-N4-C5 2°; C2-N4-C5-O6 -8°; N4-C5-N7-C8 -179°; C5-N7-C8-C9 176°; N7-C8-C9-C10 174°; hydrogen bond N7-H···O11 2.02 Å, 10.57
- 4: C1-C2-N4-C5 1°; C2-N4-C5-O6 -41°; N4-C5-N7-C8 -169°; C5-N7-C8-C9 58°; N7-C8-C9-C10 -162°, 14.49
- 5: C1-C2-N4-C5 2°; C2-N4-C5-O6 -126°; N4-C5-N7-C8 -176°; C5-N7-C8-C9 -179°; N7-C8-C9-C10 -175°, 17.61

**C=C[SiH2]C[Si](C)(C)C**

- 1: C1-C2-Si3-C4 119°; C2-Si3-C4-Si5 -175°; Si3-C4-Si5-C6 -54°, 0.00
- 2: C1-C2-Si3-C4 -117°; C2-Si3-C4-Si5 179°; Si3-C4-Si5-C6 -58°, 0.02
- 3: C1-C2-Si3-C4 -117°; C2-Si3-C4-Si5 -177°; Si3-C4-Si5-C6 -170°, 0.10
- 4: C1-C2-Si3-C4 124°; C2-Si3-C4-Si5 -66°; Si3-C4-Si5-C6 -177°, 0.44
- 5: C1-C2-Si3-C4 -124°; C2-Si3-C4-Si5 72°; Si3-C4-Si5-C6 -60°, 0.70

**CN(C)CSSCC(F)F**

- 1: C1-N2-C4-S5 64°; N2-C4-S5-S6 -91°; C4-S5-S6-C7 -97°; S5-S6-C7-C8 65°; S6-C7-C8-F9 62°, 0.00
- 2: C1-N2-C4-S5 64°; N2-C4-S5-S6 -93°; C4-S5-S6-C7 -90°; S5-S6-C7-C8 -71°; S6-C7-C8-F9 -69°, 0.49
- 3: C1-N2-C4-S5 -70°; N2-C4-S5-S6 -77°; C4-S5-S6-C7 94°; S5-S6-C7-C8 -89°; S6-C7-C8-F9 177°, 0.67
- 4: C1-N2-C4-S5 166°; N2-C4-S5-S6 -70°; C4-S5-S6-C7 84°; S5-S6-C7-C8 71°; S6-C7-C8-F9 70°, 1.81
- 5: C1-N2-C4-S5 -68°; N2-C4-S5-S6 -70°; C4-S5-S6-C7 82°; S5-S6-C7-C8 75°; S6-C7-C8-F9 168°, 4.90

**COc1ccc2cccc(Br)c2c1**

- 1: C1-O2-C3-C4 -180°, 0.00
- 2: C1-O2-C3-C4 0°, 9.29

**CSCN=C=N**

- 1: C1-S2-C3-N4 69°; S2-C3-N4-C5 42°, 0.00
- 2: C1-S2-C3-N4 68°; S2-C3-N4-C5 50°, 0.04
- 3: C1-S2-C3-N4 180°; S2-C3-N4-C5 -76°, 9.65

**O=[N+]([O-])[C@H](Cl)CCCl**

- 1: O1-N2-C4-Cl5 -136°; N2-C4-C6-C7 -177°; C4-C6-C7-Cl8 61°, 0.00
- 2: O1-N2-C4-Cl5 80°; N2-C4-C6-C7 -60°; C4-C6-C7-Cl8 -62°, 0.45
- 3: O1-N2-C4-Cl5 27°; N2-C4-C6-C7 61°; C4-C6-C7-Cl8 176°, 5.15
- 4: O1-N2-C4-Cl5 -127°; N2-C4-C6-C7 -60°; C4-C6-C7-Cl8 -177°, 5.62
- 5: O1-N2-C4-Cl5 -146°; N2-C4-C6-C7 -173°; C4-C6-C7-Cl8 178°, 6.33